Computed conformers (isolated molecules, atoms numbered as in the SMILES, hydrogens last, machine-learned potential, ±0.1 kcal/mol):

CCO[C@]1(Oc2ncsn2)C[C@@H]1S

conformer	shape	ΔE (kcal/mol)
1	C1-C2-O3-C4 176°; C2-O3-C4-O5 71°; O3-C4-O5-C6 72°; C4-O5-C6-N7 -174°; C11-C12-S13-H23 -131°	0.00
2	C1-C2-O3-C4 179°; C2-O3-C4-O5 71°; O3-C4-O5-C6 67°; C4-O5-C6-N7 16°; C11-C12-S13-H23 -131°	0.76
3	C1-C2-O3-C4 -173°; C2-O3-C4-O5 -62°; O3-C4-O5-C6 -74°; C4-O5-C6-N7 175°; C11-C12-S13-H23 -158°	0.87
4	C1-C2-O3-C4 -94°; C2-O3-C4-O5 70°; O3-C4-O5-C6 70°; C4-O5-C6-N7 -172°; C11-C12-S13-H23 -129°	0.88
5	C1-C2-O3-C4 -167°; C2-O3-C4-O5 -62°; O3-C4-O5-C6 -73°; C4-O5-C6-N7 174°; C11-C12-S13-H23 67°	0.95

CCO[C@]1(P(C)C)C[C@H](C)C[C@H]1/C=N\O

conformer	shape	ΔE (kcal/mol)
1	C1-C2-O3-C4 159°; C2-O3-C4-P5 -89°; O3-C4-P5-C6 -48°; C11-C12-C13-N14 -134°; C13-N14-O15-H37 179°	0.00
2	C1-C2-O3-C4 -165°; C2-O3-C4-P5 -53°; O3-C4-P5-C6 -58°; C11-C12-C13-N14 -146°; C13-N14-O15-H37 -179°	0.55
3	C1-C2-O3-C4 172°; C2-O3-C4-P5 -69°; O3-C4-P5-C6 -152°; C11-C12-C13-N14 -114°; C13-N14-O15-H37 180°	0.60
4	C1-C2-O3-C4 173°; C2-O3-C4-P5 -68°; O3-C4-P5-C6 -49°; C11-C12-C13-N14 -93°; C13-N14-O15-H37 -179°	0.70
5	C1-C2-O3-C4 -114°; C2-O3-C4-P5 -91°; O3-C4-P5-C6 43°; C11-C12-C13-N14 -120°; C13-N14-O15-H37 179°	1.65

CCO[C@]1(P(C)C)C[C@H](C)C[C@@H]1/C=N/O

conformer	shape	ΔE (kcal/mol)
1	C1-C2-O3-C4 156°; C2-O3-C4-P5 169°; O3-C4-P5-C6 54°; C11-C12-C13-N14 1°; C13-N14-O15-H37 -179°	0.00
2	C1-C2-O3-C4 175°; C2-O3-C4-P5 56°; O3-C4-P5-C6 -98°; C11-C12-C13-N14 121°; C13-N14-O15-H37 -180°	0.33
3	C1-C2-O3-C4 157°; C2-O3-C4-P5 -69°; O3-C4-P5-C6 -75°; C11-C12-C13-N14 9°; C13-N14-O15-H37 180°	1.96
4	C1-C2-O3-C4 -176°; C2-O3-C4-P5 71°; O3-C4-P5-C6 49°; C11-C12-C13-N14 -11°; C13-N14-O15-H37 -179°	2.88